Computed tautomeric equilibria (gas phase, 298.15 K, ±1.2 to 3 kJ/mol)

| tautomer A | tautomer B | ΔH (A to B) (kJ/mol) | ΔG (A to B) (kJ/mol) |
| --- | --- | --- | --- |
| C=C(O)N(C)CC(=O)O | CC(=O)N(C)CC(=O)O | -102.4 | -102.1 |
| CC(=O)N(C)C=C(O)O | CC(=O)N(C)CC(=O)O | -81.8 | -82.6 |
| C=C(O)N(C)C=C(O)O | CC(=O)N(C)CC(=O)O | -194.9 | -193.5 |
| NCCCC=O | NCCC=CO | 19.2 | 22.7 |
| C=C(O)c1ccnc(Cc2ccccc2)n1 | CC(=O)c1ccnc(Cc2ccccc2)n1 | -30.1 | -33.6 |
| CC(=O)C1=CC=NC(=Cc2ccccc2)N1 | CC(=O)c1ccnc(Cc2ccccc2)n1 | -74.0 | -73.7 |
| CC(=O)C1=NC(=Cc2ccccc2)NC=C1 | CC(=O)c1ccnc(Cc2ccccc2)n1 | -74.9 | -73.8 |
| C=C(O)C1=CC=NC(=Cc2ccccc2)N1 | CC(=O)c1ccnc(Cc2ccccc2)n1 | -128.3 | -129.3 |
| C=Cc1nc2cc(C(F)(F)F)ccc2[nH]1 | C=Cc1nc2ccc(C(F)(F)F)cc2[nH]1 | 0.2 | -0.3 |
| CC=C1N=c2ccc(C(F)(F)F)cc2=N1 | C=Cc1nc2ccc(C(F)(F)F)cc2[nH]1 | -95.5 | -95.4 |
| CCC1=CC(=C(O)O)N=N1 | CCc1cc(C(=O)O)[nH]n1 | -133.3 | -134.5 |
| CCC1=CC(C(=O)O)N=N1 | CCc1cc(C(=O)O)[nH]n1 | -129.2 | -129.1 |
| CCc1cc(C(=O)O)n[nH]1 | CCc1cc(C(=O)O)[nH]n1 | -5.1 | -5.4 |
| CC(C)=C1NC(C=O)=CS1 | CC(C)c1nc(C=O)cs1 | -75.5 | -69.4 |
| C=CCOC(O)C(=O)O | C=CCOC(=O)C(O)O | 4.0 | 2.9 |
| C=CCOC(O)=C(O)O | C=CCOC(=O)C(O)O | -116.4 | -117.0 |
| C=C(O)Nc1nc(Br)c[nH]1 | CC(=O)Nc1nc(Br)c[nH]1 | -114.8 | -114.6 |
| CC(=O)Nc1ncc(Br)[nH]1 | CC(=O)Nc1nc(Br)c[nH]1 | -6.6 | -6.1 |
| CC(O)=Nc1ncc(Br)[nH]1 | CC(=O)Nc1nc(Br)c[nH]1 | -24.4 | -27.3 |
| C=C(O)N=c1[nH]cc(Br)[nH]1 | CC(=O)Nc1nc(Br)c[nH]1 | -145.7 | -146.4 |
| CC(O)=CC(=N)C(=O)O | CC(=O)CC(=N)C(=O)O | 8.8 | 5.2 |
| C=C(O)CC(=N)C(=O)O | CC(=O)CC(=N)C(=O)O | -44.9 | -47.0 |
| CC(=O)C=C(N)C(=O)O | CC(=O)CC(=N)C(=O)O | 38.3 | 38.6 |
| C=C(O)C=C(N)C(=O)O | CC(=O)CC(=N)C(=O)O | -27.7 | -30.3 |
| CC(O)=NN1CCC(C(N)=O)C1 | CC(=O)NN1CCC(C(N)=O)C1 | -14.2 | -19.8 |
| C=C(O)NN1CCC(C(N)=O)C1 | CC(=O)NN1CCC(C(N)=O)C1 | -97.6 | -99.5 |
| C=C(O)NN1CCC(=C(N)O)C1 | CC(=O)NN1CCC(C(N)=O)C1 | -190.4 | -192.8 |
| CC(=O)NN1CCC(C(=N)O)C1 | CC(=O)NN1CCC(C(N)=O)C1 | -52.5 | -58.9 |
| C=C(O)CCC(C)=C(O)O | CC(=O)CCC(C)C(=O)O | -143.7 | -148.4 |
| CC(O)=CCC(C)=C(O)O | CC(=O)CCC(C)C(=O)O | -138.4 | -141.6 |
| CC(O)=CCC(C)C(=O)O | CC(=O)CCC(C)C(=O)O | -34.3 | -40.4 |
| C=C(O)CCC(C)C(=O)O | CC(=O)CCC(C)C(=O)O | -47.5 | -54.9 |
| CC(C)(C)C1=C(O)C(Oc2ccccc2)CC1 | CC(C)(C)C1CCC(Oc2ccccc2)C1=O | -32.5 | -29.8 |
| CC(C)(C)C1CCC(Oc2ccccc2)=C1O | CC(C)(C)C1CCC(Oc2ccccc2)C1=O | -33.3 | -31.3 |